Geometry (computed, isolated molecules, Å, at the energy minimum)

30
C13H13ClO2S
C -0.181 4.072 1.497
H 0.275 -0.701 1.732
H -1.723 -4.715 -1.965
C 0.966 3.313 1.696
H -2.373 1.615 0.767
C 2.078 -0.598 -1.700
H -1.747 -2.071 -2.088
C -0.297 1.302 1.212
O -0.631 0.076 -1.386
H 2.051 -1.667 -1.920
C -0.150 -4.539 -0.501
C -1.384 3.473 1.158
H -1.383 -0.540 1.151
C -0.362 -0.186 1.014
C -1.079 -4.073 -1.385
C -0.178 -2.075 -0.625
H 1.591 -0.054 -2.507
C -1.095 -2.652 -1.455
C 0.902 1.934 1.549
O 1.462 -0.316 -0.450
Cl -0.106 5.792 1.681
H 1.892 3.800 1.962
H 1.793 1.338 1.689
H 3.109 -0.273 -1.606
H -0.609 1.010 -1.151
C 0.085 -0.611 -0.395
H -2.266 4.079 1.012
H 0.080 -5.561 -0.253
S 0.712 -3.261 0.246
C -1.433 2.089 1.020
SMILES: CO[C@](O)(Cc1ccc(Cl)cc1)c1cccs1

15
C7H5BrO2
C -0.323 0.916 -0.592
Br -3.353 -1.840 -1.138
C -1.497 0.299 -1.003
C 0.574 0.235 0.229
H 2.850 2.411 0.599
H -2.201 0.817 -1.637
C -1.758 -1.000 -0.585
O 2.009 2.109 0.234
C 1.836 0.855 0.697
C 0.296 -1.068 0.638
C -0.874 -1.694 0.232
H -0.104 1.926 -0.906
H -1.099 -2.703 0.542
H 1.004 -1.578 1.274
O 2.639 0.315 1.416
SMILES: O=C(O)c1ccc(Br)cc1

24
C11H12O
C -0.228 0.078 1.754
C 0.285 -1.662 3.343
O 1.200 0.758 -3.234
C -0.297 -0.435 3.044
C 0.420 -0.628 0.736
H -0.799 0.129 3.818
C 1.025 -1.848 1.059
H 0.230 -2.060 4.346
H -0.658 1.047 1.542
H 1.461 -0.332 -1.153
C 0.784 2.103 -2.990
C -1.814 0.813 -0.895
H 1.416 -3.315 2.569
C 0.526 -0.128 -0.642
H 0.650 2.708 -3.878
H 1.548 -2.395 0.286
H -2.515 0.629 -1.710
H -0.896 0.783 -3.460
H -2.103 0.198 -0.047
H 1.265 2.577 -2.144
H -1.924 1.862 -0.611
C -0.113 0.969 -2.731
C -0.415 0.514 -1.348
C 0.951 -2.365 2.345
SMILES: C/C(=C\c1ccccc1)[C@H]1CO1